# Computed reaction enthalpies from bond strengths (isolated molecules, 298.15 K, bond dissociation enthalpies in kcal/mol, ±0.5 kcal/mol)

FC(F)(F)c1cc(Cc2ccccc2)no1 + chloromethane, CCl -> ethylbenzene, CCc1ccccc1 + FC(F)(F)c1cc(Cl)no1; broken C-C in FC(F)(F)c1cc(Cc2ccccc2)no1 98.5, C-Cl in chloromethane, CCl 83.6; formed C-C in ethylbenzene, CCc1ccccc1 77.5, C-Cl in FC(F)(F)c1cc(Cl)no1 97.9; ΔH 182.1 - 175.4 = 6.7 kcal/mol

FC(F)(F)c1cc(Cl)on1 + hydrogen chloride, Cl -> Clc1cc(Cl)on1 + fluoroform, FC(F)F; broken C-C in FC(F)(F)c1cc(Cl)on1 109.1, Cl-H in hydrogen chloride, Cl 103.0; formed C-Cl in Clc1cc(Cl)on1 97.5, C-H in fluoroform, FC(F)F 106.6; ΔH 212.1 - 204.1 = 8.0 kcal/mol

FC(F)(F)c1cc(S)no1 + methane, C -> CSc1cc(C(F)(F)F)on1 + hydrogen, [H][H]; broken S-H in FC(F)(F)c1cc(S)no1 85.3, C-H in methane, C 104.7; formed S-C in CSc1cc(C(F)(F)F)on1 73.9, H-H in hydrogen, [H][H] 104.1; ΔH 190.0 - 178.0 = 12.0 kcal/mol

FC(F)(F)c1ccc(-c2ccno2)cc1 + hydrogen bromide, Br -> Brc1ccno1 + trifluoromethylbenzene, FC(F)(F)c1ccccc1; broken C-C in FC(F)(F)c1ccc(-c2ccno2)cc1 126.1, Br-H in hydrogen bromide, Br 87.2; formed C-Br in Brc1ccno1 84.3, C-H in trifluoromethylbenzene, FC(F)(F)c1ccccc1 113.1; ΔH 213.3 - 197.4 = 15.9 kcal/mol

FCc1cc(F)no1 + chlorine, ClCl -> hydrogen chloride, Cl + Fc1cc(C(F)Cl)on1; broken H-C in FCc1cc(F)no1 88.4, Cl-Cl in chlorine, ClCl 57.8; formed H-Cl in hydrogen chloride, Cl 103.0, C-Cl in Fc1cc(C(F)Cl)on1 70.7; ΔH 146.2 - 173.7 = -27.5 kcal/mol

Fc1cc(C(F)(F)F)on1 + ammonia, N -> NC(F)(F)F + Fc1ccon1; broken C-C in Fc1cc(C(F)(F)F)on1 110.8, N-H in ammonia, N 107.2; formed C-N in NC(F)(F)F 104.3, C-H in Fc1ccon1 118.9; ΔH 218.0 - 223.2 = -5.2 kcal/mol